Calculated positions (Å) and forces (eV/Å, ±0.009), distorted molecules. Atoms in the order of the SMILES, hydrogens last

OCc1cc(Oc2ccccc2)on1

Energy above the relaxed shape: 11.929 eV

atom x y z Fx Fy Fz
O1 1.908 3.580 1.146 -3.576 3.191 1.214
C2 2.508 2.477 1.648 -3.561 -1.243 4.208
C3 1.476 1.276 1.618 5.744 6.211 6.505
C4 0.886 0.534 0.781 -0.465 1.279 -13.219
C5 0.136 -0.175 1.457 -8.990 -9.636 -0.992
O6 -0.999 -1.333 0.927 4.398 4.722 6.554
C7 -1.072 -1.217 -0.381 -3.299 5.310 12.791
C8 -0.365 -1.902 -1.001 18.502 -7.905 -0.766
C9 -0.544 -2.241 -2.162 2.313 -3.308 -15.897
C10 -1.628 -1.746 -2.979 2.394 0.059 8.349
C11 -2.510 -1.179 -2.082 -1.732 0.369 -4.010
C12 -2.202 -1.038 -0.785 -14.485 7.831 -0.504
O13 0.214 -0.072 2.678 -0.076 -0.507 4.127
N14 1.175 0.920 2.816 0.353 0.796 3.612
H15 1.118 3.878 1.814 3.012 -1.178 -2.495
H16 3.150 2.092 0.993 3.750 -0.449 -2.294
H17 2.839 2.701 2.766 -0.211 -1.233 -2.395
H18 0.621 0.759 -0.270 0.996 -0.484 0.519
H19 0.746 -2.101 -0.561 -2.704 0.020 -0.710
H20 0.415 -2.619 -2.875 -2.592 0.288 2.329
H21 -2.031 -2.096 -3.783 -1.251 -1.756 -5.359
H22 -3.371 -0.879 -2.650 -1.059 0.429 1.077
H23 -3.060 -0.261 0.052 2.539 -2.808 -2.645

O=C(CCl)SCCl

Energy above the relaxed shape: 0.751 eV

atom x y z Fx Fy Fz
O1 0.000 0.349 -1.415 -0.124 0.055 -0.011
C2 -0.477 0.263 -0.321 0.534 -0.343 0.537
C3 -1.944 0.437 0.020 3.195 -2.849 4.947
Cl4 -2.739 1.110 -1.127 -4.360 3.686 -6.286
S5 0.470 -0.127 1.147 0.048 0.007 -0.079
C6 2.041 -0.448 0.357 -0.003 0.022 0.024
Cl7 2.215 -2.119 -0.222 0.000 -0.005 0.000
H8 -2.369 -0.546 0.208 0.345 -0.257 0.447
H9 -2.044 1.040 0.920 0.340 -0.295 0.418
H10 2.818 -0.263 1.090 0.025 -0.007 -0.004
H11 2.137 0.212 -0.500 0.001 -0.012 0.006